Dissociation curves, calculated (gas phase, molecules kept rigid in the shapes that they have in contact, zero with the same shapes far apart, from a machine-learned potential, ±0.004 eV)

F (hydrogen fluoride) and CC(C)C (isobutane), H···C:

distance (Å): energy (eV)
- 2.01: -0.020
- 2.21: -0.078
- 2.41: -0.090
- 2.61: -0.084
- 2.81: -0.071
- 3.11: -0.051
- 3.41: -0.036
- 3.91: -0.020
- 4.41: -0.011
- 5.41: -0.004
- 6.41: -0.002
- 8.41: -0.001

BCS(C)(=O)=O and CO (methanol), S···O:

- 2.94: -0.178
- 3.14: -0.359
- 3.34: -0.400
- 3.54: -0.377
- 3.74: -0.330
- 4.04: -0.254
- 4.34: -0.191
- 4.84: -0.118
- 5.34: -0.076
- 6.34: -0.036
- 7.34: -0.020
- 9.34: -0.008

NCCCBr and C#N (hydrogen cyanide), N···H:

- 1.70: -0.147
- 1.90: -0.264
- 2.10: -0.290
- 2.30: -0.275
- 2.50: -0.244
- 2.80: -0.192
- 3.10: -0.147
- 3.60: -0.094
- 4.10: -0.061
- 5.10: -0.029
- 6.10: -0.016
- 8.10: -0.007

C#CC1CC1 and CO (methanol), C···H:

- 1.97: -0.107
- 2.17: -0.192
- 2.37: -0.211
- 2.57: -0.200
- 2.77: -0.177
- 3.07: -0.137
- 3.37: -0.102
- 3.87: -0.059
- 4.37: -0.034
- 5.37: -0.012
- 6.37: -0.005
- 8.37: -0.001

F (hydrogen fluoride) and O=c1cc[nH]c(=O)[nH]1 (uracil), H···O:

- 1.22: -0.086
- 1.42: -0.529
- 1.62: -0.620
- 1.82: -0.574
- 2.02: -0.484
- 2.32: -0.345
- 2.62: -0.234
- 3.12: -0.118
- 3.62: -0.059
- 4.62: -0.015
- 5.62: -0.003
- 7.62: 0.001

N=C=NCCN and C=O (formaldehyde), N···C:

- 2.56: -0.192
- 2.76: -0.268
- 2.96: -0.287
- 3.16: -0.275
- 3.36: -0.249
- 3.66: -0.204
- 3.96: -0.161
- 4.46: -0.107
- 4.96: -0.071
- 5.96: -0.033
- 6.96: -0.018
- 8.96: -0.007